# Calculated reaction enthalpies from bond strengths (gas phase, 298.15 K, bond dissociation enthalpies in kJ/mol, ±1.9 kJ/mol)

CC(=S)OC(F)(F)F + OO → O + OCC(=S)OC(F)(F)F; broken H-C in CC(=S)OC(F)(F)F 372.6, O-O in OO 209.5; formed H-O in O 496.4, C-O in OCC(=S)OC(F)(F)F 340.8; ΔH 582.1 - 837.2 = -255.1 kJ/mol

CC(=S)S + ClCl → Cl + S=C(S)CCl; broken H-C in CC(=S)S 368.0, Cl-Cl in ClCl 242.0; formed H-Cl in Cl 431.1, C-Cl in S=C(S)CCl 282.6; ΔH 610.0 - 713.7 = -103.7 kJ/mol